## Computed bond strengths (isolated molecules, 298.15 K, ±2 kJ/mol)

### COC(=O)c1ccc(Cc2ccccc2)nn1

bond: radicals formed | bond dissociation enthalpy (kJ/mol)
C-H: COC(=O)c1ccc([CH]c2ccccc2)nn1 + hydrogen atom, [H] | 352.4
C-O: methyl radical, [CH3] + [O]C(=O)c1ccc(Cc2ccccc2)nn1 | 369.9
C-C: COC(=O)c1cc[c]nn1 + benzyl radical, [CH2]c1ccccc1 | 377.2
C-C: [CH2]c1ccc(C(=O)OC)nn1 + phenyl radical, [c]1ccccc1 | 387.0
C-H: [CH2]OC(=O)c1ccc(Cc2ccccc2)nn1 + hydrogen atom, [H] | 415.5
C-O: methoxy radical, C[O] + O=[C]c1ccc(Cc2ccccc2)nn1 | 422.1
C-C: CO[C]=O + [c]1ccc(Cc2ccccc2)nn1 | 422.9
C-H: COC(=O)c1c[c]c(Cc2ccccc2)nn1 + hydrogen atom, [H] | 466.9
C-H: COC(=O)c1ccc(Cc2[c]cccc2)nn1 + hydrogen atom, [H] | 470.7
C-H: COC(=O)c1ccc(Cc2c[c]ccc2)nn1 + hydrogen atom, [H] | 471.1
C-H: COC(=O)c1ccc(Cc2cc[c]cc2)nn1 + hydrogen atom, [H] | 472.6
C-H: COC(=O)c1[c]cc(Cc2ccccc2)nn1 + hydrogen atom, [H] | 474.3

### COC(=O)c1ccc(Cl)nn1

C-O: methyl radical, [CH3] + [O]C(=O)c1ccc(Cl)nn1 | 373.7
C-Cl: COC(=O)c1cc[c]nn1 + chlorine atom, [Cl] | 389.5
C-H: [CH2]OC(=O)c1ccc(Cl)nn1 + hydrogen atom, [H] | 416.4
C-O: methoxy radical, C[O] + O=[C]c1ccc(Cl)nn1 | 424.5
C-C: CO[C]=O + Clc1cc[c]nn1 | 424.9
C-H: COC(=O)c1c[c]c(Cl)nn1 + hydrogen atom, [H] | 473.5
C-H: COC(=O)c1[c]cc(Cl)nn1 + hydrogen atom, [H] | 476.6